Relaxed molecules, calculated positions (bohr). Atoms in the order of the SMILES, hydrogens last

COC(COC(F)(F)F)(OC)C(N)=O:

atom x y z
C1 -0.643 -4.728 -2.389
O2 0.393 -2.250 -2.477
C3 -0.259 -0.718 -0.436
C4 0.612 1.893 -1.257
O5 0.295 3.526 0.878
C6 0.753 5.970 0.422
F7 3.128 6.371 -0.358
F8 -0.761 6.934 -1.350
F9 0.400 7.242 2.538
O10 0.827 -1.544 1.832
C11 3.514 -1.491 1.892
C12 -3.156 -0.650 -0.037
N13 -3.973 -1.375 2.258
O14 -4.517 -0.007 -1.771
H15 0.204 -5.755 -3.948
H16 -2.688 -4.669 -2.635
H17 -0.177 -5.658 -0.611
H18 2.586 1.833 -1.829
H19 -0.575 2.499 -2.819
H20 4.071 -2.546 3.561
H21 4.301 -2.388 0.214
H22 4.204 0.443 2.049
H23 -5.825 -1.230 2.633
H24 -2.716 -1.702 3.636

Double bond: C12=O14

CC(C)(C)Cc1ccccc1:

atom x y z
C1 0.139 -3.668 1.510
C2 2.000 -2.157 -0.093
C3 4.660 -3.203 0.299
C4 1.288 -2.409 -2.878
C5 2.028 0.646 0.718
C6 -0.445 2.025 0.464
C7 -2.176 2.077 2.455
C8 -4.480 3.316 2.214
C9 -5.091 4.537 -0.031
C10 -3.377 4.518 -2.023
C11 -1.076 3.276 -1.771
H12 -1.789 -2.994 1.254
H13 0.610 -3.535 3.513
H14 0.196 -5.658 0.975
H15 4.747 -5.191 -0.240
H16 5.226 -3.054 2.277
H17 6.034 -2.170 -0.840
H18 2.590 -1.345 -4.072
H19 -0.621 -1.720 -3.230
H20 1.372 -4.387 -3.454
H21 2.650 0.730 2.686
H22 3.461 1.617 -0.407
H23 -1.708 1.141 4.212
H24 -5.792 3.335 3.779
H25 -6.878 5.510 -0.220
H26 -3.827 5.478 -3.769
H27 0.256 3.285 -3.322

Aromatic bonds: C6:C7, C6:C11, C7:C8, C8:C9, C9:C10, C10:C11

COC[C@@H]1N[C@H]1C(F)(F)F:

atom x y z
C1 -1.620 -5.221 0.370
O2 -1.262 -2.584 0.546
C3 1.308 -1.926 0.366
C4 1.556 0.895 0.580
N5 -0.113 2.300 2.280
C6 -0.436 2.538 -0.457
C7 0.192 5.074 -1.533
F8 -1.668 6.735 -1.138
F9 2.300 6.048 -0.558
F10 0.521 4.905 -4.042
H11 -0.988 -5.932 -1.463
H12 -3.628 -5.580 0.584
H13 -0.586 -6.208 1.861
H14 2.102 -2.562 -1.437
H15 2.383 -2.833 1.889
H16 3.479 1.584 0.565
H17 -1.476 1.111 2.920
H18 -2.060 1.660 -1.333

C=CCCCCC=C:

atom x y z
C1 2.559 4.913 0.377
C2 3.019 2.808 1.678
C3 1.043 0.987 2.558
C4 1.447 -1.683 1.520
C5 1.424 -1.834 -1.358
C6 -1.061 -0.964 -2.559
C7 -3.278 -2.490 -1.696
C8 -5.306 -1.553 -0.535
H9 0.647 5.451 -0.118
H10 4.067 6.156 -0.217
H11 4.963 2.327 2.132
H12 -0.823 1.689 2.030
H13 1.076 0.894 4.621
H14 -0.017 -2.916 2.290
H15 3.256 -2.401 2.211
H16 1.793 -3.785 -1.926
H17 2.961 -0.690 -2.124
H18 -0.882 -1.122 -4.611
H19 -1.395 1.031 -2.147
H20 -3.177 -4.511 -2.036
H21 -6.849 -2.752 0.057
H22 -5.471 0.450 -0.151

Double bonds: C1=C2, C7=C8

C#CCCO[SiH2]C#C:

atom x y z
C1 -4.497 5.718 -0.007
C2 -2.462 4.759 -0.355
C3 -0.023 3.521 -0.726
C4 0.004 0.900 0.449
O5 2.429 -0.164 0.034
Si6 3.162 -3.008 0.971
C7 1.026 -5.326 -0.433
C8 -0.412 -6.851 -1.359
H9 -6.278 6.592 0.290
H10 1.478 4.650 0.118
H11 0.389 3.353 -2.738
H12 -0.384 1.034 2.475
H13 -1.455 -0.279 -0.414
H14 5.758 -3.474 0.129
H15 2.932 -3.236 3.737
H16 -1.670 -8.192 -2.172

Triple bonds: C1#C2, C7#C8

CC(=O)O[C@@H]1CC[C@@H]1F:

atom x y z
C1 -2.354 0.799 -5.339
C2 -2.095 -0.327 -2.756
O3 -2.934 -2.330 -2.081
O4 -0.777 1.217 -1.214
C5 -0.407 0.262 1.259
C6 1.329 1.857 2.933
C7 2.417 -0.661 3.968
C8 1.396 -1.990 1.602
F9 3.205 -1.988 -0.286
H10 -3.376 2.578 -5.212
H11 -0.491 1.198 -6.109
H12 -3.362 -0.506 -6.554
H13 -2.219 -0.154 2.145
H14 0.447 3.161 4.250
H15 2.714 2.846 1.782
H16 1.450 -1.301 5.665
H17 4.448 -0.784 4.231
H18 0.604 -3.879 1.718

Double bond: C2=O3

CC(=O)Cc1ccc(N)[nH]1:

atom x y z
C1 4.201 -1.292 3.551
C2 2.778 -2.594 1.467
O3 3.806 -3.395 -0.419
C4 -0.072 -2.761 1.739
C5 -1.231 -0.584 0.364
C6 -2.819 1.312 1.154
C7 -3.287 2.915 -0.958
C8 -1.969 1.935 -2.970
N9 -1.743 2.643 -5.528
N10 -0.740 -0.188 -2.151
H11 3.309 0.517 3.968
H12 6.162 -1.020 3.015
H13 4.096 -2.437 5.263
H14 -0.683 -4.559 0.937
H15 -0.643 -2.674 3.714
H16 -3.561 1.518 3.036
H17 -4.430 4.598 -1.000
H18 -3.308 3.558 -6.120
H19 -0.238 3.781 -5.825
H20 0.369 -1.283 -3.236

Double bond: C2=O3
Aromatic bonds: C5:C6, C5:N10, C6:C7, C7:C8, C8:N10

COCC[C@@H](O)C(C)(C)C:

atom x y z
C1 1.819 -4.698 -5.817
O2 1.793 -2.677 -4.080
C3 -0.615 -1.511 -3.932
C4 -0.532 0.598 -1.999
C5 0.078 -0.341 0.658
O6 2.652 -1.085 0.821
C7 -0.418 1.594 2.767
C8 -3.239 2.192 2.911
C9 1.075 4.021 2.323
C10 0.395 0.419 5.278
H11 3.709 -5.495 -5.811
H12 1.364 -4.033 -7.722
H13 0.458 -6.156 -5.278
H14 -2.029 -2.927 -3.391
H15 -1.134 -0.774 -5.797
H16 0.878 1.989 -2.568
H17 -2.375 1.519 -2.021
H18 -1.137 -1.984 1.056
H19 3.030 -1.993 -0.712
H20 -4.357 0.468 3.102
H21 -3.619 3.371 4.557
H22 -3.908 3.215 1.253
H23 0.837 5.299 3.923
H24 0.433 5.010 0.633
H25 3.081 3.609 2.115
H26 0.006 1.724 6.825
H27 -0.643 -1.328 5.638
H28 2.402 -0.020 5.268